Computed bond lengths and angles of Cn1nncc1Cc1cccc(S(=O)(=O)CC(=O)O)c1C(F)(F)F (gas phase, atoms numbered as in the SMILES, hydrogens last)

bond: length (Å)
C1-N2: 1.448
N2:N3: 1.344
N3:N4: 1.303
N4:C5: 1.358
C5:C6: 1.374
C6-C7: 1.490
C7-C8: 1.524
C8:C9: 1.396
C9:C10: 1.381
C10:C11: 1.387
C11:C12: 1.390
C12-S13: 1.801
S13=O14: 1.425
S13=O15: 1.432
S13-C16: 1.792
C16-C17: 1.506
C17=O18: 1.204
C17-O19: 1.336
C12:C20: 1.410
C20-C21: 1.513
C21-F22: 1.327
C21-F23: 1.338
C21-F24: 1.347
C6:N2: 1.353
C20:C8: 1.403

angle: value (degrees)
C1-N2-N3: 120.2
C1-N2-C6: 128.9
N3-N2-C6: 110.9
N2-N3-N4: 107.7
N3-N4-C5: 108.6
N4-C5-C6: 108.9
C5-C6-C7: 133.1
C5-C6-N2: 103.8
C7-C6-N2: 123.1
C6-C7-C8: 111.8
C7-C8-C9: 117.1
C7-C8-C20: 123.7
C9-C8-C20: 119.2
C8-C9-C10: 121.3